Vibrations, computed (isolated molecules, harmonic):

**CC(=O)O[C@@H](CC(=O)O)C(C)=O, C7H10O5**

Harmonic vibrations (cm^-1): 44, 47, 60, 79, 89, 97, 124, 178, 214, 242, 304, 323, 370, 460, 506, 516, 540, 587, 610, 660, 661, 719, 784, 857, 907, 959, 993, 1024, 1051, 1068, 1073, 1114, 1174, 1230, 1259, 1279, 1322, 1336, 1373, 1393, 1413, 1430, 1457, 1478, 1481, 1484, 1488, 1778, 1803, 1819, 3052, 3067, 3078, 3091, 3132, 3133, 3142, 3171, 3184, 3772
Zero-point energy: 449.1 kJ/mol
Entropy at 298.15 K (vibrations below 60 cm^-1 counted as 60): 483.7 J/(mol K)
Rotational constants (GHz): 1.295, 0.688, 0.553

**CC(=O)O[C@@H](CC(=O)O)C(F)F, C6H8F2O4**

Harmonic vibrations (cm^-1): 39, 50, 53, 63, 77, 95, 141, 195, 210, 264, 339, 359, 462, 503, 554, 565, 602, 613, 662, 694, 725, 860, 901, 944, 979, 1022, 1074, 1089, 1120, 1132, 1182, 1206, 1262, 1271, 1301, 1364, 1374, 1401, 1415, 1425, 1435, 1472, 1480, 1487, 1808, 1830, 3068, 3079, 3118, 3137, 3144, 3158, 3186, 3774
Zero-point energy: 387.4 kJ/mol
Entropy at 298.15 K (vibrations below 60 cm^-1 counted as 60): 478.5 J/(mol K)
Rotational constants (GHz): 0.914, 0.790, 0.526

**CC(=O)O[C@@H](CC(=O)O)C1CCC1, C9H14O4**

Harmonic vibrations (cm^-1): 34, 45, 50, 65, 75, 91, 109, 157, 194, 220, 297, 321, 355, 378, 483, 533, 553, 599, 617, 657, 665, 675, 788, 810, 852, 898, 916, 940, 960, 968, 991, 1016, 1054, 1065, 1071, 1116, 1138, 1147, 1204, 1207, 1229, 1256, 1261, 1264, 1276, 1279, 1291, 1304, 1338, 1374, 1406, 1419, 1442, 1458, 1481, 1485, 1488, 1493, 1520, 1804, 1822, 3045, 3052, 3058, 3066, 3070, 3075, 3096, 3112, 3114, 3126, 3140, 3141, 3181, 3767
Zero-point energy: 592.4 kJ/mol
Entropy at 298.15 K (vibrations below 60 cm^-1 counted as 60): 499.9 J/(mol K)
Rotational constants (GHz): 0.917, 0.612, 0.410

**CC(=O)OC(CC(=O)O)CC(=O)O, C7H10O6**

Harmonic vibrations (cm^-1): 39, 42, 48, 52, 70, 73, 92, 174, 190, 218, 280, 321, 334, 456, 475, 525, 531, 540, 609, 628, 655, 659, 666, 681, 855, 873, 909, 936, 971, 1021, 1071, 1076, 1101, 1142, 1159, 1183, 1221, 1276, 1282, 1307, 1310, 1376, 1378, 1411, 1438, 1447, 1461, 1468, 1481, 1488, 1803, 1814, 1823, 3062, 3067, 3070, 3112, 3118, 3131, 3142, 3183, 3770, 3772
Zero-point energy: 465.7 kJ/mol
Entropy at 298.15 K (vibrations below 60 cm^-1 counted as 60): 505.0 J/(mol K)
Rotational constants (GHz): 0.809, 0.608, 0.389

**CC(=O)O[C@@H](CC(=O)O)CP(C)C, C8H15O4P**

Harmonic vibrations (cm^-1): 28, 36, 42, 47, 60, 65, 88, 151, 172, 184, 205, 211, 212, 273, 301, 306, 338, 442, 462, 508, 534, 609, 643, 656, 670, 690, 731, 763, 801, 831, 854, 886, 902, 940, 966, 968, 1018, 1043, 1073, 1075, 1122, 1152, 1202, 1247, 1265, 1283, 1306, 1319, 1335, 1371, 1396, 1416, 1442, 1458, 1463, 1467, 1472, 1477, 1480, 1481, 1488, 1797, 1821, 3026, 3029, 3032, 3057, 3066, 3088, 3103, 3116, 3117, 3118, 3128, 3129, 3142, 3182, 3768
Zero-point energy: 599.0 kJ/mol
Entropy at 298.15 K (vibrations below 60 cm^-1 counted as 60): 546.8 J/(mol K)
Rotational constants (GHz): 0.761, 0.462, 0.337

**CC(=O)O[C@@H](CC(=O)O)Cc1ccc(F)cc1, C12H13FO4**

Harmonic vibrations (cm^-1): 26, 37, 40, 42, 46, 60, 86, 108, 153, 170, 212, 268, 328, 330, 333, 423, 425, 433, 452, 502, 512, 532, 560, 611, 645, 646, 660, 671, 727, 787, 833, 844, 854, 866, 872, 930, 960, 969, 983, 1022, 1035, 1058, 1073, 1090, 1114, 1131, 1158, 1178, 1206, 1235, 1265, 1267, 1282, 1306, 1320, 1328, 1341, 1376, 1398, 1417, 1442, 1451, 1459, 1481, 1488, 1495, 1553, 1643, 1660, 1798, 1822, 3051, 3059, 3066, 3100, 3109, 3118, 3142, 3177, 3178, 3182, 3215, 3216, 3769
Zero-point energy: 617.3 kJ/mol
Entropy at 298.15 K (vibrations below 60 cm^-1 counted as 60): 554.7 J/(mol K)
Rotational constants (GHz): 0.697, 0.246, 0.206